**Bond dissociation enthalpies, calculated (isolated molecules, 298.15 K, some bonds left out, ±0.5 kcal/mol)**

**COc1cnc(C(C)=O)cn1**

bond  radicals formed                              bond dissociation enthalpy (kcal/mol)
C-H   COc1cnc(C(C)=O)[c]n1 + hydrogen atom, [H]    109.7
C-H   COc1[c]nc(C(C)=O)cn1 + hydrogen atom, [H]    107.9
C-O   methoxy radical, C[O] + CC(=O)c1cn[c]cn1     105.5
C-H   [CH2]Oc1cnc(C(C)=O)cn1 + hydrogen atom, [H]  99.0
C-C   COc1cn[c]cn1 + acetyl radical, C[C]=O        96.3
C-H   [CH2]C(=O)c1cnc(OC)cn1 + hydrogen atom, [H]  95.7
C-C   COc1cnc([C]=O)cn1 + methyl radical, [CH3]    88.1
C-O   methyl radical, [CH3] + CC(=O)c1cnc([O])cn1  74.1

**COc1cnc(C(F)(F)F)cn1**

bond  radicals formed                                bond dissociation enthalpy (kcal/mol)
C-F   COc1cnc([C](F)F)cn1 + fluorine atom, [F]       119.9
C-H   COc1cnc(C(F)(F)F)[c]n1 + hydrogen atom, [H]    109.3
C-H   COc1[c]nc(C(F)(F)F)cn1 + hydrogen atom, [H]    108.5
C-C   COc1cn[c]cn1 + F[C](F)F                        106.3
C-O   methoxy radical, C[O] + FC(F)(F)c1cn[c]cn1     105.9
C-O   methyl radical, [CH3] + [O]c1cnc(C(F)(F)F)cn1  76.7

**COc1cnc(C(N)=O)cn1**

bond  radicals formed                              bond dissociation enthalpy (kcal/mol)
N-H   COc1cnc(C([NH])=O)cn1 + hydrogen atom, [H]   116.3
C-H   COc1cnc(C(N)=O)[c]n1 + hydrogen atom, [H]    110.5
C-H   COc1[c]nc(C(N)=O)cn1 + hydrogen atom, [H]    108.4
C-O   methoxy radical, C[O] + NC(=O)c1cn[c]cn1     105.4
C-N   COc1cnc([C]=O)cn1 + amino radical, [NH2]     104.1
C-C   COc1cn[c]cn1 + N[C]=O                        101.8
C-H   [CH2]Oc1cnc(C(N)=O)cn1 + hydrogen atom, [H]  99.0
C-O   methyl radical, [CH3] + NC(=O)c1cnc([O])cn1  74.2